**Conformers (calculated, gas phase, atoms numbered as in the SMILES, hydrogens last, machine-learned potential, ±0.4 kJ/mol)**

CNc1c(Cl)cccc1C=O:

conformer: shape, ΔE (kJ/mol)
- 1: C1-N2-C3-C4 -35°; C8-C9-C10-O11 -179°; hydrogen bond N2-H···O11 1.85 Å, 0.0
- 2: C1-N2-C3-C4 -113°; C8-C9-C10-O11 17°, 12.7
- 3: C1-N2-C3-C4 125°; C8-C9-C10-O11 -17°, 14.6
- 4: C1-N2-C3-C4 -74°; C8-C9-C10-O11 -12°, 25.5

CNc1c(F)cccc1[C@](C)(Nc1nn[nH]n1)SC:

- 1: C1-N2-C3-C4 -72°; C8-C9-C10-C11 -11°; C9-C10-N12-C13 56°; C10-N12-C13-N14 -142°; C9-C10-S18-C19 -178°, 0.0
- 2: C1-N2-C3-C4 -42°; C8-C9-C10-C11 -100°; C9-C10-N12-C13 -57°; C10-N12-C13-N14 47°; C9-C10-S18-C19 63°, 1.3
- 3: C1-N2-C3-C4 -84°; C8-C9-C10-C11 -61°; C9-C10-N12-C13 173°; C10-N12-C13-N14 -173°; C9-C10-S18-C19 60°, 2.8
- 4: C1-N2-C3-C4 49°; C8-C9-C10-C11 -34°; C9-C10-N12-C13 71°; C10-N12-C13-N14 -34°; C9-C10-S18-C19 49°, 3.3
- 5: C1-N2-C3-C4 -84°; C8-C9-C10-C11 -62°; C9-C10-N12-C13 172°; C10-N12-C13-N14 7°; C9-C10-S18-C19 59°, 7.0

CNc1c(F)cccc1S(C)(=O)=O:

- 1: C1-N2-C3-C4 -23°; C8-C9-S10-C11 -104°; hydrogen bond N2-H···O12 1.95 Å, 0.0
- 2: C1-N2-C3-C4 -96°; C8-C9-S10-C11 -118°, 14.0